Relaxed molecules: calculated positions (Å); atoms in the order of the SMILES, hydrogens last

atom x y z
O1 -0.830 -0.887 -3.197
C2 0.337 -1.176 -3.188
O3 0.889 -2.011 -4.091
C4 1.366 -0.668 -2.213
C5 0.764 0.169 -1.134
C6 0.929 -0.080 0.165
C7 0.332 0.716 1.261
C8 -0.891 1.558 1.056
C9 -0.990 0.279 1.836
C10 -1.198 0.328 3.308
F11 -0.567 1.365 3.877
F12 -2.496 0.438 3.622
F13 -0.749 -0.783 3.907
H14 0.175 -2.284 -4.681
H15 2.094 -0.098 -2.797
H16 1.904 -1.524 -1.805
H17 0.165 1.012 -1.452
H18 1.534 -0.928 0.469
H19 1.033 1.092 1.996
H20 -1.359 1.561 0.085
H21 -0.953 2.482 1.609
H22 -1.484 -0.559 1.367

Bonds of each atom but hydrogen, with their lengths:
O1: C2 1.202
C2: O1 1.202, O3 1.348, C4 1.506
O3: C2 1.348, H14 0.966
C4: C2 1.506, C5 1.492, H15 1.094, H16 1.090
C5: C4 1.492, C6 1.333, H17 1.082
C6: C5 1.333, C7 1.480, H18 1.085
C7: C6 1.480, C8 1.499, C9 1.506, H19 1.083
C8: C7 1.499, C9 1.501, H20 1.078, H21 1.079
C9: C7 1.506, C8 1.501, C10 1.487, H22 1.080
C10: C9 1.487, F11 1.341, F12 1.340, F13 1.340
F11: C10 1.341
F12: C10 1.340
F13: C10 1.340

Double bonds: O1=C2, C5=C6

SMILES: O=C(O)C/C=C/[C@H]1C[C@@H]1C(F)(F)F


atom x y z
N1 1.393 0.831 0.395
C2 0.079 0.743 0.105
O3 -0.746 1.590 0.394
C4 -0.367 -0.490 -0.687
O5 -1.719 -0.383 -0.969
S6 0.071 -2.031 0.187
H7 1.681 1.583 0.996
H8 1.949 -0.005 0.377
H9 0.216 -0.552 -1.609
H10 -2.002 0.429 -0.518
H11 -0.554 -1.717 1.330

Bonds of each atom but hydrogen, with their lengths:
N1: C2 1.348, H7 1.005, H8 1.004
C2: N1 1.348, O3 1.217, C4 1.532
O3: C2 1.217
C4: C2 1.532, O5 1.385, S6 1.825, H9 1.093
O5: C4 1.385, H10 0.971
S6: C4 1.825, H11 1.340

Double bond: C2=O3

SMILES: NC(=O)[C@H](O)S